Calculated enthalpies of homolysis (gas phase, 298.15 K, some bonds left out, ±2 kJ/mol)

O=[N+]([O-])c1cnns1:

bond: radicals formed; enthalpy of homolysis (kJ/mol)
C-H: O=[N+]([O-])c1[c]nns1 + hydrogen atom, [H]; 497.2
C-N: O=[N+][O-] + [c]1cnns1; 286.3

COC1CCN(NC(C)=O)C(=O)C1:

C-O: methyl radical, [CH3] + CC(=O)NN1CCC([O])CC1=O; 356.6
C-O: methoxy radical, C[O] + CC(=O)NN1CC[CH]CC1=O; 364.2
N-N: COC1CC[N]C(=O)C1 + CC([NH])=O; 341.0
C-N: COC1CCN([NH])C(=O)C1 + acetyl radical, C[C]=O; 317.4
C-C: COC1CCN(N[C]=O)C(=O)C1 + methyl radical, [CH3]; 373.6
C-H: [CH2]OC1CCN(NC(C)=O)C(=O)C1 + hydrogen atom, [H]; 401.7
C-H: CO[C]1CCN(NC(C)=O)C(=O)C1 + hydrogen atom, [H]; 400.8
C-H: COC1[CH]CN(NC(C)=O)C(=O)C1 + hydrogen atom, [H]; 422.8
C-H: COC1C[CH]N(NC(C)=O)C(=O)C1 + hydrogen atom, [H]; 393.0
N-H: COC1CCN([N]C(C)=O)C(=O)C1 + hydrogen atom, [H]; 395.8
C-H: [CH2]C(=O)NN1CCC(OC)CC1=O + hydrogen atom, [H]; 410.9
C-H: COC1[CH]C(=O)N(NC(C)=O)CC1 + hydrogen atom, [H]; 400.6

C1CCSCOC1:

C-H: [CH]1CCSCOC1 + hydrogen atom, [H]; 408.3
C-H: [CH]1CCOCSC1 + hydrogen atom, [H]; 407.0
C-H: [CH]1CCCOCS1 + hydrogen atom, [H]; 384.7
C-H: [CH]1OCCCCS1 + hydrogen atom, [H]; 373.9
C-H: [CH]1CCCSCO1 + hydrogen atom, [H]; 392.2

C#CCNC(=O)C(N)S(C)(=O)=O:

C-C: [C]#C + [CH2]NC(=O)C(N)S(C)(=O)=O; 486.9
C-N: C#C[CH2] + CS(=O)(=O)C(N)C([NH])=O; 360.5
C-N: C#CC[NH] + CS(=O)(=O)C(N)[C]=O; 430.8
C-C: C#CCN[C]=O + CS(=O)(=O)[CH]N; 335.3
C-N: C#CCNC(=O)[CH]S(C)(=O)=O + amino radical, [NH2]; 372.0
C-S: C#CCNC(=O)[CH]N + C[S](=O)=O; 244.8
C-S: C#CCNC(=O)C(N)[S](=O)=O + methyl radical, [CH3]; 301.3
C-H: [C]#CCNC(=O)C(N)S(C)(=O)=O + hydrogen atom, [H]; 559.1
C-H: C#C[CH]NC(=O)C(N)S(C)(=O)=O + hydrogen atom, [H]; 347.6
N-H: C#CC[N]C(=O)C(N)S(C)(=O)=O + hydrogen atom, [H]; 471.2
C-H: C#CCNC(=O)[C](N)S(C)(=O)=O + hydrogen atom, [H]; 342.2
N-H: C#CCNC(=O)C([NH])S(C)(=O)=O + hydrogen atom, [H]; 431.6
C-H: C#CCNC(=O)C(N)S([CH2])(=O)=O + hydrogen atom, [H]; 438.1

C#Cc1cccc(C=CB(O)O)c1:

C-C: [C]#C + OB(O)C=Cc1c[c]ccc1; 584.0
C-C: C#Cc1c[c]ccc1 + [CH]=CB(O)O; 480.8
C-B: [CH]=Cc1cccc(C#C)c1 + O[B]O; 487.7
B-O: C#Cc1cccc(C=C[B]O)c1 + hydroxyl radical, [OH]; 624.3
C-H: [C]#Cc1cccc(C=CB(O)O)c1 + hydrogen atom, [H]; 547.6
C-H: C#Cc1[c]ccc(C=CB(O)O)c1 + hydrogen atom, [H]; 478.1
C-H: C#Cc1c[c]cc(C=CB(O)O)c1 + hydrogen atom, [H]; 472.5
C-H: C#Cc1cc[c]c(C=CB(O)O)c1 + hydrogen atom, [H]; 470.8
C-H: C#Cc1cccc([C]=CB(O)O)c1 + hydrogen atom, [H]; 424.7
C-H: C#Cc1cccc(C=[C]B(O)O)c1 + hydrogen atom, [H]; 438.7
O-H: C#Cc1cccc(C=CB([O])O)c1 + hydrogen atom, [H]; 481.6
C-H: C#Cc1[c]c(C=CB(O)O)ccc1 + hydrogen atom, [H]; 474.6

COC(=O)c1cnc(S(C)(=O)=O)cn1:

C-O: methyl radical, [CH3] + CS(=O)(=O)c1cnc(C([O])=O)cn1; 375.7
C-O: methoxy radical, C[O] + CS(=O)(=O)c1cnc([C]=O)cn1; 425.7
C-C: CO[C]=O + CS(=O)(=O)c1cn[c]cn1; 416.5
C-S: COC(=O)c1cn[c]cn1 + C[S](=O)=O; 311.1
C-S: COC(=O)c1cnc([S](=O)=O)cn1 + methyl radical, [CH3]; 307.1
C-H: [CH2]OC(=O)c1cnc(S(C)(=O)=O)cn1 + hydrogen atom, [H]; 416.5
C-H: COC(=O)c1[c]nc(S(C)(=O)=O)cn1 + hydrogen atom, [H]; 461.8
C-H: [CH2]S(=O)(=O)c1cnc(C(=O)OC)cn1 + hydrogen atom, [H]; 438.5
C-H: COC(=O)c1cnc(S(C)(=O)=O)[c]n1 + hydrogen atom, [H]; 460.5

O=C(Cc1ccccc1)Nc1cccc(Cl)c1:

C-C: O=[C]Nc1cccc(Cl)c1 + benzyl radical, [CH2]c1ccccc1; 322.1
C-C: [CH2]C(=O)Nc1cccc(Cl)c1 + phenyl radical, [c]1ccccc1; 419.4
C-N: O=[C]Cc1ccccc1 + [NH]c1cccc(Cl)c1; 359.3
C-N: [NH]C(=O)Cc1ccccc1 + Clc1c[c]ccc1; 467.3
C-Cl: O=C(Cc1ccccc1)Nc1c[c]ccc1 + chlorine atom, [Cl]; 404.9
C-H: O=C([CH]c1ccccc1)Nc1cccc(Cl)c1 + hydrogen atom, [H]; 371.7
C-H: O=C(Cc1[c]cccc1)Nc1cccc(Cl)c1 + hydrogen atom, [H]; 472.5
C-H: O=C(Cc1c[c]ccc1)Nc1cccc(Cl)c1 + hydrogen atom, [H]; 472.1
C-H: O=C(Cc1cc[c]cc1)Nc1cccc(Cl)c1 + hydrogen atom, [H]; 473.3
N-H: O=C(Cc1ccccc1)[N]c1cccc(Cl)c1 + hydrogen atom, [H]; 415.2
C-H: O=C(Cc1ccccc1)Nc1[c]ccc(Cl)c1 + hydrogen atom, [H]; 477.0
C-H: O=C(Cc1ccccc1)Nc1c[c]cc(Cl)c1 + hydrogen atom, [H]; 471.8
C-H: O=C(Cc1ccccc1)Nc1cc[c]c(Cl)c1 + hydrogen atom, [H]; 481.7
C-H: O=C(Cc1ccccc1)Nc1[c]c(Cl)ccc1 + hydrogen atom, [H]; 481.5

CC(=O)c1nnoc1Cl:

C-C: methyl radical, [CH3] + O=[C]c1nnoc1Cl; 368.2
C-C: acetyl radical, C[C]=O + Clc1[c]nno1; 450.0
C-H: [CH2]C(=O)c1nnoc1Cl + hydrogen atom, [H]; 401.9